# Computed conformers (gas phase, atoms numbered as in the SMILES, hydrogens last, machine-learned potential, ±0.004 eV)

## O=C(O)CCSCCO

conformer,shape,energy above the lowest (eV)
1,O1-C2-O3-H10 0°; O1-C2-C4-C5 0°; C2-C4-C5-S6 -179°; C4-C5-S6-C7 178°; C5-S6-C7-C8 75°,0.000
2,O1-C2-O3-H10 -1°; O1-C2-C4-C5 -29°; C2-C4-C5-S6 -69°; C4-C5-S6-C7 -78°; C5-S6-C7-C8 -76°,0.001
3,O1-C2-O3-H10 -2°; O1-C2-C4-C5 120°; C2-C4-C5-S6 -50°; C4-C5-S6-C7 -55°; C5-S6-C7-C8 -63°,0.002
4,O1-C2-O3-H10 0°; O1-C2-C4-C5 -3°; C2-C4-C5-S6 177°; C4-C5-S6-C7 78°; C5-S6-C7-C8 100°,0.037
5,O1-C2-O3-H10 0°; O1-C2-C4-C5 101°; C2-C4-C5-S6 179°; C4-C5-S6-C7 -77°; C5-S6-C7-C8 -74°,0.041

## O/N=C/[C@@H]1C[C@@H](F)[C@@H]2CC[C@@H]3NCCC[C@@]132

conformer,shape,energy above the lowest (eV)
1,H17-O1-N2-C3 179°; N2-C3-C4-C5 7°; C10 on C11 axial; C4 on C16 axial; C8 on C16 equatorial,0.000
2,H17-O1-N2-C3 -178°; N2-C3-C4-C5 -134°; C10 on C11 axial; C4 on C16 axial; C8 on C16 equatorial,0.019
3,H17-O1-N2-C3 179°; N2-C3-C4-C5 11°; C10 on C11 axial; C4 on C16 axial; C8 on C16 equatorial,0.036
4,H17-O1-N2-C3 180°; N2-C3-C4-C5 -123°; C10 on C11 axial; C4 on C16 axial; C8 on C16 equatorial,0.060

## O/N=C/[C@@H]1C[C@H](F)[C@@H]2CC[C@@H]3NCCC[C@@]132

conformer,shape,energy above the lowest (eV)
1,H17-O1-N2-C3 179°; N2-C3-C4-C5 6°; C10 on C11 axial; C4 on C16 axial; C8 on C16 equatorial,0.000
2,H17-O1-N2-C3 179°; N2-C3-C4-C5 -121°; C10 on C11 axial; C4 on C16 axial; C8 on C16 equatorial,0.046
3,H17-O1-N2-C3 -179°; N2-C3-C4-C5 -127°,0.216
4,H17-O1-N2-C3 180°; N2-C3-C4-C5 9°,0.288

## O=C(Nc1conn1)N[C@@H]1CCCNC1

conformer,shape,energy above the lowest (eV)
1,O1-C2-N3-C4 -4°; C2-N3-C4-C5 7°; O1-C2-N9-C10 -10°; C2-N9-C10-C11 -76°; N9 on C10 equatorial,0.000
2,O1-C2-N3-C4 4°; C2-N3-C4-C5 -6°; O1-C2-N9-C10 6°; C2-N9-C10-C11 -166°; N9 on C10 axial,0.047
3,O1-C2-N3-C4 -178°; C2-N3-C4-C5 180°; O1-C2-N9-C10 3°; C2-N9-C10-C11 -158°; N9 on C10 equatorial; hydrogen bond N9-H···N8 2.01 Å,0.083
4,O1-C2-N3-C4 -176°; C2-N3-C4-C5 176°; O1-C2-N9-C10 0°; C2-N9-C10-C11 -159°; N9 on C10 axial; hydrogen bond N9-H···N8 2.00 Å,0.092
5,O1-C2-N3-C4 2°; C2-N3-C4-C5 0°; O1-C2-N9-C10 167°; C2-N9-C10-C11 -69°; N9 on C10 axial,0.099

## NN1CCN(Cl)CC1

conformer,shape,energy above the lowest (eV)
1,H9-N1-N2-C3 -162°; N1 on N2 equatorial; Cl6 on N5 equatorial,0.000
2,H9-N1-N2-C3 -81°; N1 on N2 equatorial; Cl6 on N5 axial,0.054
3,H9-N1-N2-C3 -68°; N1 on N2 equatorial; Cl6 on N5 equatorial,0.106
4,H9-N1-N2-C3 177°; N1 on N2 equatorial; Cl6 on N5 axial,0.164
5,H9-N1-N2-C3 85°; N1 on N2 axial; Cl6 on N5 axial,0.199

## CC(=O)C1=CC(=O)OC1=O

conformer,shape,energy above the lowest (eV)
1,C1-C2-C4-C5 -180°,0.000
2,C1-C2-C4-C5 0°,0.143